# Calculated conformers (isolated molecules, atoms numbered as in the SMILES, hydrogens last, ±0.4 kJ/mol)

## NC(=O)/C=C/C=N/C1CCC1

| conformer | shape | ΔE (kJ/mol) |
| --- | --- | --- |
| 1 | H12-N1-C2-O3 -5°; N1-C2-C4-C5 -179°; C4-C5-C6-N7 -179°; C6-N7-C8-C9 -127° | 0.0 |
| 2 | H12-N1-C2-O3 -162°; N1-C2-C4-C5 18°; C4-C5-C6-N7 179°; C6-N7-C8-C9 -130° | 2.0 |
| 3 | H12-N1-C2-O3 3°; N1-C2-C4-C5 -180°; C4-C5-C6-N7 180°; C6-N7-C8-C9 132° | 2.5 |
| 4 | H12-N1-C2-O3 -3°; N1-C2-C4-C5 180°; C4-C5-C6-N7 1°; C6-N7-C8-C9 -130° | 6.2 |
| 5 | H12-N1-C2-O3 -179°; N1-C2-C4-C5 179°; C4-C5-C6-N7 -180°; C6-N7-C8-C9 54° | 12.6 |

## NC(=O)/C=C/C=N\C1CCC1

| conformer | shape | ΔE (kJ/mol) |
| --- | --- | --- |
| 1 | H12-N1-C2-O3 1°; N1-C2-C4-C5 179°; C4-C5-C6-N7 179°; C6-N7-C8-C9 -81° | 0.0 |
| 2 | H12-N1-C2-O3 -2°; N1-C2-C4-C5 -179°; C4-C5-C6-N7 -178°; C6-N7-C8-C9 -133° | 4.0 |
| 3 | H12-N1-C2-O3 180°; N1-C2-C4-C5 180°; C4-C5-C6-N7 178°; C6-N7-C8-C9 -88° | 5.6 |
| 4 | H12-N1-C2-O3 -9°; N1-C2-C4-C5 23°; C4-C5-C6-N7 180°; C6-N7-C8-C9 -81° | 6.5 |
| 5 | H12-N1-C2-O3 -159°; N1-C2-C4-C5 23°; C4-C5-C6-N7 180°; C6-N7-C8-C9 -87° | 11.6 |

## NC(=O)/C=C\C=N/C1CCC1

| conformer | shape | ΔE (kJ/mol) |
| --- | --- | --- |
| 1 | H12-N1-C2-O3 180°; N1-C2-C4-C5 180°; C4-C5-C6-N7 -179°; C6-N7-C8-C9 -80° | 0.0 |
| 2 | H12-N1-C2-O3 -6°; N1-C2-C4-C5 45°; C4-C5-C6-N7 -170°; C6-N7-C8-C9 172° | 3.2 |
| 3 | H12-N1-C2-O3 -7°; N1-C2-C4-C5 44°; C4-C5-C6-N7 -168°; C6-N7-C8-C9 178° | 3.4 |

## CO[P@](=O)(O)OC[S@](C)=O

| conformer | shape | ΔE (kJ/mol) |
| --- | --- | --- |
| 1 | C1-O2-P3-O4 53°; O2-P3-O5-H14 -61°; O2-P3-O6-C7 36°; P3-O6-C7-S8 82°; O6-C7-S8-C9 48°; hydrogen bond O5-H···O10 1.67 Å | 0.0 |
| 2 | C1-O2-P3-O4 -37°; O2-P3-O5-H14 -156°; O2-P3-O6-C7 -161°; P3-O6-C7-S8 -93°; O6-C7-S8-C9 169°; hydrogen bond O5-H···O10 1.76 Å | 1.3 |
| 3 | C1-O2-P3-O4 42°; O2-P3-O5-H14 -152°; O2-P3-O6-C7 81°; P3-O6-C7-S8 92°; O6-C7-S8-C9 51°; hydrogen bond O5-H···O10 1.70 Å | 3.8 |
| 4 | C1-O2-P3-O4 58°; O2-P3-O5-H14 -162°; O2-P3-O6-C7 -156°; P3-O6-C7-S8 -91°; O6-C7-S8-C9 170°; hydrogen bond O5-H···O10 1.81 Å | 5.8 |
| 5 | C1-O2-P3-O4 34°; O2-P3-O5-H14 -75°; O2-P3-O6-C7 158°; P3-O6-C7-S8 -106°; O6-C7-S8-C9 170°; hydrogen bond O5-H···O10 1.72 Å | 10.5 |

## CO[P@](=O)(O)OC[S@@](C)=O

| conformer | shape | ΔE (kJ/mol) |
| --- | --- | --- |
| 1 | C1-O2-P3-O4 -34°; O2-P3-O5-H14 -156°; O2-P3-O6-C7 -162°; P3-O6-C7-S8 -90°; O6-C7-S8-C9 -56°; hydrogen bond O5-H···O10 1.71 Å | 0.0 |
| 2 | C1-O2-P3-O4 -34°; O2-P3-O5-H14 -156°; O2-P3-O6-C7 -162°; P3-O6-C7-S8 -89°; O6-C7-S8-C9 -56°; hydrogen bond O5-H···O10 1.71 Å | 0.1 |
| 3 | C1-O2-P3-O4 -30°; O2-P3-O5-H14 -138°; O2-P3-O6-C7 63°; P3-O6-C7-S8 102°; O6-C7-S8-C9 -172°; hydrogen bond O5-H···O10 1.68 Å | 16.2 |
| 4 | C1-O2-P3-O4 52°; O2-P3-O5-H14 -64°; O2-P3-O6-C7 35°; P3-O6-C7-S8 88°; O6-C7-S8-C9 -178°; hydrogen bond O5-H···O10 1.73 Å | 17.3 |

## CP(C)N(C(=O)c1cc(Br)ccc1S(N)(=O)=O)c1conn1

| conformer | shape | ΔE (kJ/mol) |
| --- | --- | --- |
| 1 | C1-P2-N4-C5 132°; P2-N4-C5-O6 160°; N4-C5-C7-C8 -72°; C12-C13-S14-N15 -107°; C13-S14-N15-H32 73°; hydrogen bond N15-H···O6 2.09 Å | 0.0 |
| 2 | C1-P2-N4-C5 122°; P2-N4-C5-O6 -159°; N4-C5-C7-C8 70°; C12-C13-S14-N15 103°; C13-S14-N15-H32 77°; hydrogen bond N15-H···O6 2.19 Å | 7.5 |
| 3 | C1-P2-N4-C5 125°; P2-N4-C5-O6 165°; N4-C5-C7-C8 -92°; C12-C13-S14-N15 64°; C13-S14-N15-H32 -153° | 24.0 |
| 4 | C1-P2-N4-C5 -53°; P2-N4-C5-O6 5°; N4-C5-C7-C8 -64°; C12-C13-S14-N15 -103°; C13-S14-N15-H32 150°; hydrogen bond N15-H···O6 2.16 Å | 25.0 |
| 5 | C1-P2-N4-C5 -128°; P2-N4-C5-O6 165°; N4-C5-C7-C8 -81°; C12-C13-S14-N15 40°; C13-S14-N15-H32 98° | 26.1 |